Computed isomers of C11H11FN2O (isolated molecules, 298.15 K, machine-learned potential, ±0.03 eV):

isomer,ΔH relative to the lowest isomer listed (eV)
CO/C(Cc1ccc(C#N)cc1)=N/CF,0.000
COc1ccc(-c2cc(CF)n[nH]2)cc1,0.126
CO/C(CF)=N/Cc1ccc(C#N)cc1,0.284
COc1ncn(Cc2ccccc2)c1F,0.346
N#C[C@@](N)(C[C@H]1CO1)c1ccc(F)cc1,0.754